# Proton affinities of O=C(CCCO)Cc1ccc(C(F)(F)F)cc1, computed (gas phase, 298.15 K, ±3 kJ/mol)

ion formed,atom,proton affinity (kJ/mol)
OCCCC(=[OH+])Cc1ccc(C(F)(F)F)cc1,O,890.3